# Bond strengths (calculated, gas phase, 298.15 K, machine-learned potential, ±0.03 eV)

## NC(=O)c1cccc(OC2CCNC2)c1

bond	radicals formed	bond dissociation enthalpy (eV)
C-H	NC(=O)c1cc[c]c(OC2CCNC2)c1 + hydrogen atom, [H]	4.953
C-H	NC(=O)c1c[c]cc(OC2CCNC2)c1 + hydrogen atom, [H]	4.891
C-H	NC(=O)c1[c]c(OC2CCNC2)ccc1 + hydrogen atom, [H]	4.884
C-H	NC(=O)c1[c]ccc(OC2CCNC2)c1 + hydrogen atom, [H]	4.852
N-H	[NH]C(=O)c1cccc(OC2CCNC2)c1 + hydrogen atom, [H]	4.830
C-O	NC(=O)c1c[c]ccc1 + [O]C1CCNC1	4.404
C-C	N[C]=O + [c]1cccc(OC2CCNC2)c1	4.384
C-H	NC(=O)c1cccc(OC2[CH]CNC2)c1 + hydrogen atom, [H]	4.276
C-N	amino radical, [NH2] + O=[C]c1cccc(OC2CCNC2)c1	4.261
C-H	NC(=O)c1cccc(O[C]2CCNC2)c1 + hydrogen atom, [H]	4.251
N-H	NC(=O)c1cccc(OC2CC[N]C2)c1 + hydrogen atom, [H]	4.023
C-H	NC(=O)c1cccc(OC2C[CH]NC2)c1 + hydrogen atom, [H]	4.021
C-H	NC(=O)c1cccc(OC2[CH]NCC2)c1 + hydrogen atom, [H]	3.897
C-O	NC(=O)c1cccc([O])c1 + [CH]1CCNC1	2.982

## NC(=O)c1cccc2cccc(F)c12

bond	radicals formed	bond dissociation enthalpy (eV)
C-F	NC(=O)c1cccc2ccc[c]c12 + fluorine atom, [F]	5.245
C-H	NC(=O)c1cccc2cc[c]c(F)c12 + hydrogen atom, [H]	5.012
C-H	NC(=O)c1cccc2[c]ccc(F)c12 + hydrogen atom, [H]	4.945
C-H	NC(=O)c1cc[c]c2cccc(F)c12 + hydrogen atom, [H]	4.923
C-H	NC(=O)c1cccc2c[c]cc(F)c12 + hydrogen atom, [H]	4.913
C-H	NC(=O)c1[c]ccc2cccc(F)c12 + hydrogen atom, [H]	4.907
C-H	NC(=O)c1c[c]cc2cccc(F)c12 + hydrogen atom, [H]	4.905
N-H	[NH]C(=O)c1cccc2cccc(F)c12 + hydrogen atom, [H]	4.820
C-N	amino radical, [NH2] + O=[C]c1cccc2cccc(F)c12	4.181
C-C	N[C]=O + Fc1cccc2ccc[c]c12	4.180

## NC(=O)c1ccccc1C(=O)Nc1cccnc1

bond	radicals formed	bond dissociation enthalpy (eV)
N-H	[NH]C(=O)c1ccccc1C(=O)Nc1cccnc1 + hydrogen atom, [H]	4.943
C-H	NC(=O)c1ccc[c]c1C(=O)Nc1cccnc1 + hydrogen atom, [H]	4.921
C-H	NC(=O)c1c[c]ccc1C(=O)Nc1cccnc1 + hydrogen atom, [H]	4.909
C-N	[NH]C(=O)c1ccccc1C(N)=O + [c]1cccnc1	4.905
C-H	NC(=O)c1cc[c]cc1C(=O)Nc1cccnc1 + hydrogen atom, [H]	4.904
C-H	NC(=O)c1ccccc1C(=O)Nc1c[c]cnc1 + hydrogen atom, [H]	4.890
C-H	NC(=O)c1ccccc1C(=O)Nc1[c]ccnc1 + hydrogen atom, [H]	4.889
C-H	NC(=O)c1[c]cccc1C(=O)Nc1cccnc1 + hydrogen atom, [H]	4.858
C-H	NC(=O)c1ccccc1C(=O)Nc1cc[c]nc1 + hydrogen atom, [H]	4.692
C-H	NC(=O)c1ccccc1C(=O)Nc1[c]nccc1 + hydrogen atom, [H]	4.641
C-N	amino radical, [NH2] + O=[C]c1ccccc1C(=O)Nc1cccnc1	4.367
C-C	NC(=O)c1[c]cccc1 + O=[C]Nc1cccnc1	4.308
N-H	NC(=O)c1ccccc1C(=O)[N]c1cccnc1 + hydrogen atom, [H]	4.254
C-C	N[C]=O + O=C(Nc1cccnc1)c1[c]cccc1	4.250
C-N	NC(=O)c1ccccc1[C]=O + [NH]c1cccnc1	3.727

## NC(=O)c1ccccc1OC(F)(F)F

bond	radicals formed	bond dissociation enthalpy (eV)
C-F	NC(=O)c1ccccc1O[C](F)F + fluorine atom, [F]	5.520
C-H	NC(=O)c1[c]cccc1OC(F)(F)F + hydrogen atom, [H]	5.005
C-H	NC(=O)c1ccc[c]c1OC(F)(F)F + hydrogen atom, [H]	4.955
C-H	NC(=O)c1c[c]ccc1OC(F)(F)F + hydrogen atom, [H]	4.926
N-H	[NH]C(=O)c1ccccc1OC(F)(F)F + hydrogen atom, [H]	4.924
C-H	NC(=O)c1cc[c]cc1OC(F)(F)F + hydrogen atom, [H]	4.919
C-O	NC(=O)c1[c]cccc1 + [O]C(F)(F)F	4.671
C-C	N[C]=O + FC(F)(F)Oc1[c]cccc1	4.386
C-N	amino radical, [NH2] + O=[C]c1ccccc1OC(F)(F)F	4.342
C-O	NC(=O)c1ccccc1[O] + F[C](F)F	3.345

## NC(=O)c1ccnc(C=Cc2nccnc2Oc2ccccc2)c1

bond	radicals formed	bond dissociation enthalpy (eV)
C-C	NC(=O)c1c[c]ncc1 + [CH]=Cc1nccnc1Oc1ccccc1	5.020
C-C	[CH]=Cc1cc(C(N)=O)ccn1 + [c]1nccnc1Oc1ccccc1	4.997
C-H	NC(=O)c1ccnc(C=Cc2nccnc2Oc2[c]cccc2)c1 + hydrogen atom, [H]	4.926
C-H	NC(=O)c1ccnc(C=Cc2nccnc2Oc2cc[c]cc2)c1 + hydrogen atom, [H]	4.913
C-H	NC(=O)c1ccnc(C=Cc2nccnc2Oc2c[c]ccc2)c1 + hydrogen atom, [H]	4.893
C-H	NC(=O)c1[c]cnc(C=Cc2nccnc2Oc2ccccc2)c1 + hydrogen atom, [H]	4.854
N-H	[NH]C(=O)c1ccnc(C=Cc2nccnc2Oc2ccccc2)c1 + hydrogen atom, [H]	4.820
C-H	NC(=O)c1[c]c(C=Cc2nccnc2Oc2ccccc2)ncc1 + hydrogen atom, [H]	4.819
C-H	NC(=O)c1ccnc(C=Cc2n[c]cnc2Oc2ccccc2)c1 + hydrogen atom, [H]	4.719
C-H	NC(=O)c1ccnc(C=Cc2nc[c]nc2Oc2ccccc2)c1 + hydrogen atom, [H]	4.704
C-H	NC(=O)c1c[c]nc(C=Cc2nccnc2Oc2ccccc2)c1 + hydrogen atom, [H]	4.637
C-H	NC(=O)c1ccnc(C=[C]c2nccnc2Oc2ccccc2)c1 + hydrogen atom, [H]	4.622
C-H	NC(=O)c1ccnc([C]=Cc2nccnc2Oc2ccccc2)c1 + hydrogen atom, [H]	4.605
C-N	amino radical, [NH2] + O=[C]c1ccnc(C=Cc2nccnc2Oc2ccccc2)c1	4.304
C-C	N[C]=O + [c]1ccnc(C=Cc2nccnc2Oc2ccccc2)c1	4.291
C-O	NC(=O)c1ccnc(C=Cc2nccnc2[O])c1 + phenyl radical, [c]1ccccc1	3.540
C-O	NC(=O)c1ccnc(C=Cc2[c]nccn2)c1 + phenoxy radical, [O]c1ccccc1	3.474

## NC(=O)c1ccnnc1

bond	radicals formed	bond dissociation enthalpy (eV)
N-H	[NH]C(=O)c1ccnnc1 + hydrogen atom, [H]	4.851
C-H	NC(=O)c1[c]cnnc1 + hydrogen atom, [H]	4.766
C-H	NC(=O)c1c[c]nnc1 + hydrogen atom, [H]	4.747
C-H	NC(=O)c1[c]nncc1 + hydrogen atom, [H]	4.609
C-N	amino radical, [NH2] + O=[C]c1ccnnc1	4.345
C-C	N[C]=O + [c]1ccnnc1	4.239